Conformers, calculated (gas phase, atoms numbered as in the SMILES, hydrogens last, from a machine-learned potential, ±0.1 kcal/mol)

CCc1cc[nH]c1C(=O)N[C@@]12C[C@@H](OC)C[C@H]1CCN2

conformer	shape	ΔE (kcal/mol)
1	C1-C2-C3-C4 101°; N6-C7-C8-O9 4°; C7-C8-N10-C11 -165°; C8-N10-C11-C12 77°; C12-C13-O14-C15 -76°; hydrogen bond N20-H···O9 2.16 Å	0.00
2	C1-C2-C3-C4 101°; N6-C7-C8-O9 2°; C7-C8-N10-C11 -167°; C8-N10-C11-C12 80°; C12-C13-O14-C15 -168°; hydrogen bond N20-H···O9 2.14 Å	0.70
3	C1-C2-C3-C4 -1°; N6-C7-C8-O9 2°; C7-C8-N10-C11 -166°; C8-N10-C11-C12 78°; C12-C13-O14-C15 -169°; hydrogen bond N20-H···O9 2.15 Å	1.04
4	C1-C2-C3-C4 -93°; N6-C7-C8-O9 163°; C7-C8-N10-C11 -171°; C8-N10-C11-C12 78°; C12-C13-O14-C15 -76°; hydrogen bond N20-H···O9 2.16 Å	4.45

CCc1cc[nH]c1C(=O)N[C@@]12C[C@H](OC)C[C@@H]1CCN2

conformer	shape	ΔE (kcal/mol)
1	C1-C2-C3-C4 93°; N6-C7-C8-O9 6°; C7-C8-N10-C11 172°; C8-N10-C11-C12 72°; C12-C13-O14-C15 174°	0.00
2	C1-C2-C3-C4 -101°; N6-C7-C8-O9 1°; C7-C8-N10-C11 170°; C8-N10-C11-C12 55°; C12-C13-O14-C15 79°	0.97
3	C1-C2-C3-C4 2°; N6-C7-C8-O9 -1°; C7-C8-N10-C11 -176°; C8-N10-C11-C12 -64°; C12-C13-O14-C15 64°	1.03
4	C1-C2-C3-C4 101°; N6-C7-C8-O9 -2°; C7-C8-N10-C11 -179°; C8-N10-C11-C12 -174°; C12-C13-O14-C15 -56°	1.60
5	C1-C2-C3-C4 98°; N6-C7-C8-O9 0°; C7-C8-N10-C11 169°; C8-N10-C11-C12 -64°; C12-C13-O14-C15 73°	2.03

CCc1cc[nH]c1C(=O)N[C@@]12C[C@H](OC)C[C@H]1CCN2

conformer	shape	ΔE (kcal/mol)
1	C1-C2-C3-C4 -101°; N6-C7-C8-O9 3°; C7-C8-N10-C11 176°; C8-N10-C11-C12 81°; C12-C13-O14-C15 68°; hydrogen bond N20-H···O9 2.29 Å	0.00
2	C1-C2-C3-C4 -4°; N6-C7-C8-O9 3°; C7-C8-N10-C11 -180°; C8-N10-C11-C12 79°; C12-C13-O14-C15 -61°; hydrogen bond N20-H···O9 2.28 Å	2.92
3	C1-C2-C3-C4 93°; N6-C7-C8-O9 -162°; C7-C8-N10-C11 37°; C8-N10-C11-C12 42°; C12-C13-O14-C15 164°; hydrogen bond N6-H···N20 1.91 Å	3.85
4	C1-C2-C3-C4 -103°; N6-C7-C8-O9 -161°; C7-C8-N10-C11 176°; C8-N10-C11-C12 79°; C12-C13-O14-C15 68°	4.88
5	C1-C2-C3-C4 -92°; N6-C7-C8-O9 160°; C7-C8-N10-C11 -176°; C8-N10-C11-C12 75°; C12-C13-O14-C15 68°; hydrogen bond N20-H···O9 2.27 Å	5.16